# Conformers (computed, isolated molecules, atoms numbered as in the SMILES, hydrogens last, from a machine-learned potential, ±0.1 kcal/mol)

## C=C(/C=C\C1CCC1)c1ccco1

conformer	shape	ΔE (kcal/mol)
1	C1-C2-C3-C4 48°; C3-C4-C5-C6 -114°; C1-C2-C9-C10 -173°	0.00
2	C1-C2-C3-C4 -52°; C3-C4-C5-C6 -137°; C1-C2-C9-C10 173°	1.19

## C=C(/C=C/[C@H]1CO1)C(F)(F)F

conformer	shape	ΔE (kcal/mol)
1	C1-C2-C3-C4 -180°; C3-C4-C5-C6 152°; C1-C2-C8-F9 -121°	0.00
2	C1-C2-C3-C4 179°; C3-C4-C5-C6 -70°; C1-C2-C8-F9 -120°	0.03
3	C1-C2-C3-C4 -34°; C3-C4-C5-C6 152°; C1-C2-C8-F9 120°	1.29
4	C1-C2-C3-C4 -33°; C3-C4-C5-C6 -69°; C1-C2-C8-F9 0°	1.86